Reaction thermochemistry, computed (gas phase, 298.15 K, from a machine-learned potential, ±0.03 eV)

reaction: ΔH (eV) | Gibbs energy of reaction (eV) | log10 K
CC(=O)C(O)C(C)=O + C#N → CC(=O)C(O)C(C)(O)C#N: -0.448 | 0.079 | -1.3
CC(=O)C(O)C(C)=O + CO → COC(C)(O)C(O)C(C)=O: -0.372 | 0.213 | -3.6
COC(=O)c1cccc(OC)c1 + ClCl → COC(=O)c1cccc(OC)c1Cl + Cl: -0.932 | -0.913 | 15.4
COC(=O)c1cccc(OC)c1 + ClCl → COC(=O)c1cc(OC)ccc1Cl + Cl: -1.025 | -1.004 | 17.0